## Geometry, calculated (gas phase, Å, at the energy minimum)

### CCO[C@H]1NCCC[C@@H]1/C(=N\OC(=O)Nc1cnnnc1)P(C)C, C14H23N6O3P

47
CCO[C@H]1NCCC[C@@H]1/C(=N\OC(=O)Nc1cnnnc1)P(C)C
H 0.606 -1.692 0.468
P 1.386 0.271 -2.590
O -3.154 -0.556 1.393
O -1.249 -0.433 0.286
H -2.530 0.584 -1.460
H 2.652 1.934 -1.338
N -7.114 1.388 -1.280
C 0.597 -1.185 3.120
N -0.671 0.039 -0.942
H 0.058 -1.880 2.469
C -2.594 -0.221 0.386
C -5.507 0.456 0.098
N -3.165 0.365 -0.706
H 4.176 -0.472 1.712
H -5.313 -0.008 1.050
C 1.312 -0.938 0.117
C 0.983 -1.861 4.412
C 2.605 -1.658 -0.278
C 3.930 0.142 0.839
H 0.671 0.646 1.455
H 1.499 -1.164 5.069
H 2.766 1.533 1.782
N -6.772 0.812 -0.146
H -4.254 1.522 -2.817
C 1.928 1.972 -2.148
C 0.585 -0.211 -0.993
H -0.698 1.463 -3.150
C 1.553 0.016 1.305
H 2.451 -2.211 -1.206
H 1.079 2.578 -1.830
H 2.385 2.423 -3.028
H 0.093 -2.228 4.921
H 3.732 -0.107 -1.281
H -0.068 -0.334 3.303
C -0.079 0.693 -3.608
H 0.292 1.057 -4.566
C -4.940 1.294 -2.010
C 3.814 -0.736 -0.394
H 4.718 -1.334 -0.510
C -4.506 0.684 -0.839
N 2.671 0.870 1.024
H 2.803 -2.391 0.506
N -6.206 1.632 -2.216
H 1.643 -2.705 4.216
H 4.723 0.877 0.709
H -0.678 -0.198 -3.791
O 1.787 -0.729 2.490

Rotational constants (GHz): 0.346, 0.119, 0.093

### CCC/C=C/COP(=O)(OC)OC, C8H17O4P

30
CCC/C=C/COP(=O)(OC)OC
H 2.173 0.600 0.313
H -0.515 -2.512 0.768
O -2.032 -1.170 0.325
H 1.181 1.103 -1.925
H 1.479 -1.054 -3.071
C -0.720 2.413 0.142
C -0.250 -1.765 -1.213
H 2.896 -1.406 -2.089
H -3.373 -0.943 2.940
C -1.118 -2.221 -0.091
O -0.223 -0.119 1.807
H 2.981 1.986 -0.417
H -3.713 0.681 3.578
C -2.967 0.054 3.102
H -0.565 2.900 -0.815
C 2.801 0.916 -0.520
C 2.149 0.601 -1.860
H 0.232 2.269 0.648
H -2.072 -0.003 3.717
H -1.771 -3.040 -0.378
H 1.467 -1.634 -0.049
O -1.328 1.146 -0.142
O -2.663 0.667 1.843
H 2.766 0.990 -2.672
H -1.385 3.014 0.759
H 3.762 0.408 -0.429
C 1.928 -0.899 -2.089
H -0.723 -1.596 -2.173
P -1.438 0.105 1.028
C 1.044 -1.491 -1.038

Rotational constants (GHz): 1.130, 0.473, 0.391

### CCC/C=C\COP(=O)(OC)OC, C8H17O4P

30
CCC/C=C\COP(=O)(OC)OC
O -1.998 -1.636 -1.397
H -0.744 -5.333 -0.117
C -2.778 -0.435 -1.458
H 2.780 1.349 0.611
H 0.398 2.543 2.162
C 0.927 1.764 1.622
O -0.568 -3.327 -0.349
P -1.162 -1.896 -0.091
C 0.352 0.559 1.577
H 1.082 3.204 -2.169
C 0.898 -0.637 0.872
H 1.870 1.683 -1.753
H -3.406 -0.350 -0.574
H 1.353 4.008 0.175
H 0.920 -1.501 1.536
H -3.390 -0.510 -2.350
H 2.825 2.697 1.729
H -2.207 -4.539 -0.740
O 0.081 -0.956 -0.286
H -0.600 0.401 2.068
C -1.385 -4.463 -0.031
C 1.954 3.169 -0.183
H -2.120 0.429 -1.533
H 1.894 -0.473 0.477
C 2.207 2.201 0.978
O -1.884 -1.734 1.168
H 0.303 2.073 -1.060
C 1.261 2.498 -1.359
H 2.910 3.586 -0.507
H -1.772 -4.374 0.980

Rotational constants (GHz): 1.297, 0.352, 0.320